**Geometry (calculated, gas phase, Å, at the energy minimum)**

**CS(=O)(=O)c1c[nH]c(B(O)O)n1, C4H7BN2O4S**

Rotational constants (GHz): 2.011, 0.433, 0.387

19
CS(=O)(=O)c1c[nH]c(B(O)O)n1 C4H7BN2O4S
O -0.7031 3.1381 -1.2505
O 1.5461 2.9756 -1.9764
H -0.4601 -1.2570 2.9016
H -2.0121 -2.1458 2.8220
N -0.4590 0.3419 -0.2682
H -1.3834 2.6043 -0.8286
C 0.5354 0.9726 -0.8728
H 1.9961 -1.8769 -0.3553
S -0.9323 -2.1535 0.7771
O -2.1391 -2.3457 0.0350
H 1.4023 3.8764 -2.2740
C -1.3639 -1.4279 2.3244
O -0.0391 -3.2514 1.0077
N 1.6248 0.1533 -0.9772
B 0.4452 2.4382 -1.3899
H -1.8956 -0.5010 2.1293
C 0.0223 -0.9054 0.0142
H 2.4968 0.4101 -1.4065
C 1.3187 -1.0458 -0.4120

**CS(=O)(=O)c1c[nH]c(NCn2ccnc2)n1, C8H11N5O2S**

Rotational constants (GHz): 0.963, 0.264, 0.235

27
CS(=O)(=O)c1c[nH]c(NCn2ccnc2)n1 C8H11N5O2S
N -1.8839 0.0102 1.8334
C 1.5164 1.7273 -3.2666
O 2.3319 2.2602 -0.8716
N 0.1847 -0.0203 -0.8036
H 0.8531 -3.0981 -0.3793
N 0.8760 -2.1166 -0.5879
H -0.2377 1.6299 4.0986
H -3.2435 -1.0700 3.0797
H -3.2500 -0.9180 0.6132
C -0.1388 -1.2233 -0.4073
C 1.9312 -1.4285 -1.1499
H 2.0338 2.6078 -3.6409
S 2.4083 1.2075 -1.8373
N -1.3737 -1.6011 0.0848
C -0.8755 1.0161 3.4880
H 2.8746 -1.8789 -1.3924
H 0.5029 1.9770 -2.9651
H 1.5297 0.9289 -4.0024
C 1.4798 -0.1513 -1.2664
C -0.8775 0.9073 2.1259
N -1.8459 0.2123 4.0457
C -2.4227 -0.3735 3.0268
H -0.2795 1.3541 1.3522
H -1.3314 -2.3748 0.7306
H -2.2037 0.2604 -0.2017
C -2.2375 -0.5299 0.5411
O 3.6790 0.6854 -2.2476

**CS(=O)(=O)c1c[nH]c(NO)c1OC[C@@H]1C[C@@H]2CCCCS[C@@H]2CS1, C15H24N2O4S3**

Rotational constants (GHz): 0.319, 0.119, 0.095

48
CS(=O)(=O)c1c[nH]c(NO)c1OC[C@@H]1C[C@@H]2CCCCS[C@@H]2CS1 C15H24N2O4S3
H 3.0243 -2.6851 1.3031
H 0.7736 1.8714 -0.2571
N -1.8979 -2.2804 4.2647
S -2.1242 1.7869 -0.2766
H 0.0687 -0.6728 -1.7572
O 0.6724 -4.3448 1.5764
S -0.1711 2.8761 -2.8873
H 2.2735 -1.2742 2.1135
C -0.6473 1.1503 -2.5593
H -1.2358 -0.3233 0.4101
H 2.3562 -0.4061 -1.9256
C -0.3628 -2.2866 2.6801
H 2.2978 1.3428 -1.9358
H -0.0942 2.0899 -5.1368
C 2.2997 -2.3595 2.0463
C 1.9521 1.8684 -4.4674
H -1.7078 1.1884 2.3908
C -0.7294 1.1071 1.9149
H -0.2069 2.0590 1.9976
H -2.3504 0.0351 -1.8760
H 2.6805 2.4749 -3.9235
H -2.5723 -2.5789 4.9456
H 2.8934 -0.0040 -4.1174
H -0.7303 0.6887 -3.5465
N -2.0786 0.0410 4.8797
H 2.3049 1.8017 -5.5008
C -2.0350 1.0795 -1.9338
O 0.0841 0.1604 2.6401
H 1.2025 0.2228 0.2229
C 0.6215 2.6073 -4.4939
H 1.1698 -0.1509 -4.3231
C 1.8073 0.4477 -2.3291
H -1.4137 0.8045 4.9265
O -3.2272 0.6230 4.2048
C -1.5337 -0.9672 4.0789
H -2.7543 1.6279 -2.5391
S 0.7236 -2.9148 1.4832
C 0.4504 0.8259 -0.2899
H 2.5055 -2.8119 3.0119
C 0.3914 0.3748 -1.7468
C -0.8657 0.7048 0.4598
C -1.1940 -3.0864 3.4357
H -1.3098 -4.1544 3.4149
C -0.5836 -0.9369 3.0811
O 0.4725 -2.2783 0.2216
H -3.9068 0.5845 4.8824
H 0.7635 3.6062 -4.9074
C 1.9436 0.4653 -3.8558

**CS(=O)(=O)c1c[nH]c(NO)c1OC[C@@H]1C[C@H]2CCCCS[C@H]2CS1, C15H24N2O4S3**

Rotational constants (GHz): 0.342, 0.119, 0.098

48
CS(=O)(=O)c1c[nH]c(NO)c1OC[C@@H]1C[C@H]2CCCCS[C@H]2CS1 C15H24N2O4S3
H -1.3009 -4.3936 -0.5551
C -0.9429 1.3961 -1.4548
H -1.1694 0.1777 4.1614
C 0.5510 -4.0026 2.6914
H -2.0392 3.1238 0.5172
H -2.4989 5.2542 -0.7992
H -1.6545 -0.2038 -2.7102
C 0.6869 -2.1514 1.4056
O 2.1913 -4.3666 -0.5971
C 0.1109 1.6745 -0.3820
N 0.4281 -2.9045 3.4769
H -1.1212 -0.7080 -1.0925
C -1.2564 3.8286 0.2214
H -3.0105 3.1934 -2.0091
O 0.7208 -5.9931 0.5623
H 0.7389 3.7220 -0.5434
C 0.1020 3.1260 0.1161
C -0.3465 -4.2365 -1.0493
H 2.2304 1.5855 -0.0538
C 1.5294 1.3611 -0.8652
H -0.2109 -3.1989 -1.3510
H 0.5206 -5.0053 3.0762
H -0.2406 -4.8958 -1.9082
H 2.6842 -0.7599 0.4641
C 1.9599 -1.1024 -0.2843
N 0.3853 -0.4963 3.2879
H -1.9302 1.5474 -1.0128
O 0.6883 -1.2889 0.3588
H 2.7784 -0.0336 -1.8799
H 0.5881 3.1341 1.0950
S -0.8730 2.5606 -2.8530
C 0.7253 -3.5778 1.3918
C -2.0962 3.7462 -2.2356
H 0.3199 -2.9030 4.4745
H -0.8311 5.2252 -1.3452
H 1.7542 2.0548 -1.6791
H 2.3015 -2.0491 -0.7009
C -0.9073 -0.0489 -1.9330
H -1.1967 4.5610 1.0281
S 0.9525 -4.6701 0.0602
H 0.8336 0.1685 2.6677
C 1.8130 -0.0541 -1.3678
C -1.6659 4.5884 -1.0429
H -2.3126 4.3946 -3.0847
O -1.0136 -0.0954 3.2536
S 0.6610 -0.5348 -2.6869
H -0.1421 1.0155 0.4546
C 0.5051 -1.7649 2.7122